Bonds broken and formed (computed, gas phase, 298.15 K, bond dissociation enthalpies in kJ/mol, machine-learned potential, ±2 kJ/mol):

COCCC(=N)OCC(=O)O + Cl → N=C(CCOCCl)OCC(=O)O + [H][H]
Broken: C-H in COCCC(=N)OCC(=O)O 407.0, Cl-H in Cl 431.1
Formed: C-Cl in N=C(CCOCCl)OCC(=O)O 343.6, H-H in [H][H] 435.4
ΔH = 838.1 - 779.0 = 59.1 kJ/mol